## Electron affinities of radicals, calculated (gas phase, 298.15 K, ±3 kJ/mol)

radical: anion | electron affinity (kJ/mol)
- CC(C)(C)c1ccc2cc(C[NH])oc2c1: CC(C)(C)c1ccc2cc(C[NH-])oc2c1 | 114.2
- CC(C)(C)c1ccc2cc(C[O])oc2c1: CC(C)(C)c1ccc2cc(C[O-])oc2c1 | 226.6
- [CH2]S(=O)(=O)c1cc2ccc(C(C)(C)C)cc2o1: [CH2-]S(=O)(=O)c1cc2ccc(C(C)(C)C)cc2o1 | 250.9
- CC(C)(C)c1ccc2cc([S])oc2c1: CC(C)(C)c1ccc2cc([S-])oc2c1 | 240.7